## Computed electron affinities of radicals (gas phase, 298.15 K, machine-learned potential, ±3 kJ/mol)

radical: anion; electron affinity (kJ/mol)
- CS(=O)(=O)[C](CO)NC(=O)c1ccccc1: CS(=O)(=O)[C-](CO)NC(=O)c1ccccc1; 217
- [CH2]S(=O)(=O)C(CO)NC(=O)c1ccccc1: [CH2-]S(=O)(=O)C(CO)NC(=O)c1ccccc1; 280
- COc1ccc(COC(=S)[CH]C(N)=O)cc1: COc1ccc(COC(=S)[CH-]C(N)=O)cc1; 292
- COc1ccc(COC(=S)CC([NH])=O)cc1: COc1ccc(COC(=S)CC([NH-])=O)cc1; 323
- CS(=O)(=O)C(CO)[N]C(=O)c1ccccc1: CS(=O)(=O)C(CO)[N-]C(=O)c1ccccc1; 373